Enthalpies of isomers of C13H13FN2OS, computed (isolated molecules, 298.15 K, machine-learned potential, ±1.2 kJ/mol)

isomer: ΔH relative to the lowest isomer listed (kJ/mol)
CC(=O)c1cc(F)cc(CN[C@H]2C[C@@H]2C#N)c1S: 0.0
CC(=O)c1cc(F)cc(CN[C@H]2C[C@H]2C#N)c1S: 0.4